**Proton affinities (computed, isolated molecules, 298.15 K, machine-learned potential, ±0.5 kcal/mol)**

**O=CC1CCOC1=O**

| ion formed | atom | proton affinity (kcal/mol) |
| --- | --- | --- |
| O=CC1CCOC1=[OH+] | O | 199.0 |
| O=C1OCCC1C=[OH+] | O | 181.3 |
| O=CC1CC[OH+]C1=O | O | 177.1 |

**O=CC1COC(=O)C1**

| ion formed | atom | proton affinity (kcal/mol) |
| --- | --- | --- |
| O=CC1COC(=[OH+])C1 | O | 198.4 |
| O=C1CC(C=[OH+])CO1 | O | 180.2 |
| O=CC1C[OH+]C(=O)C1 | O | 180.2 |

**C#CCC1(C)OCCO1**

| ion formed | atom | proton affinity (kcal/mol) |
| --- | --- | --- |
| C#CCC1(C)OCC[OH+]1 | O | 199.2 |

**CC(=O)C1(C)OCCO1**

| ion formed | atom | proton affinity (kcal/mol) |
| --- | --- | --- |
| CC(=[OH+])C1(C)OCCO1 | O | 203.7 |
| CC(=O)C1(C)OCC[OH+]1 | O | 201.7 |

**CC(=O)NC1(C)OCCO1**

| ion formed | atom | proton affinity (kcal/mol) |
| --- | --- | --- |
| CC(=[OH+])NC1(C)OCCO1 | O | 222.0 |

**CC(C)(C)C1(C)OCCO1**

| ion formed | atom | proton affinity (kcal/mol) |
| --- | --- | --- |
| CC(C)(C)C1(C)OCC[OH+]1 | O | 199.5 |

**CC(C)C1(C)OCCO1**

| ion formed | atom | proton affinity (kcal/mol) |
| --- | --- | --- |
| CC(C)C1(C)OCC[OH+]1 | O | 198.8 |

**CC1(B(O)O)OCCO1**

| ion formed | atom | proton affinity (kcal/mol) |
| --- | --- | --- |
| CC1(B(O)O)OCC[OH+]1 | O | 202.0 |

**CC1(Br)OCCO1**

| ion formed | atom | proton affinity (kcal/mol) |
| --- | --- | --- |
| CC1(Br)OCC[OH+]1 | O | 183.7 |

**CC1(C#N)OCCO1**

| ion formed | atom | proton affinity (kcal/mol) |
| --- | --- | --- |
| CC1(C#[NH+])OCCO1 | N | 189.4 |
| CC1(C#N)OCC[OH+]1 | O | 178.7 |

**CC1(C(=O)O)OCCO1**

| ion formed | atom | proton affinity (kcal/mol) |
| --- | --- | --- |
| CC1(C(O)=[OH+])OCCO1 | O | 197.2 |
| CC1(C(=O)O)OCC[OH+]1 | O | 196.3 |